Reaction thermochemistry, calculated (gas phase, 298.15 K, ±4 kJ/mol)

reaction,ΔH (kJ/mol),ΔG (kJ/mol)
Cc1ccc(CC(Cl)C2CCC2)cc1 + O[N+](=O)[O-] = Cc1ccc(CC(Cl)C2CCC2)cc1[N+](=O)[O-] + O,-122.3,-112.2
Cc1ccc(CC(Cl)Oc2ccccc2)cc1 + ClCl = Cc1ccc(CC(Cl)Oc2ccc(Cl)cc2)cc1 + Cl,-121.0,-118.4